**Electron affinities of radicals (calculated, gas phase, 298.15 K, ±1.9 kJ/mol)**

radical	anion	electron affinity (kJ/mol)
[CH2]C(=O)NCSCBr	[CH2-]C(=O)NCSCBr	203.4
CC(=O)[N]CSCBr	CC(=O)[N-]CSCBr	312.1